Proton affinities of Cn1cncn1, calculated (gas phase, 298.15 K, machine-learned potential, ±0.4 kcal/mol)

ion formed	atom	proton affinity (kcal/mol)
Cn1c[nH+]cn1	N	218.1
Cn1cnc[nH+]1	N	206.9